Calculated proton affinities (gas phase, 298.15 K, ±0.5 kcal/mol):

Oc1ccc(Cl)s1

ion formed: atom, proton affinity (kcal/mol)
[OH2+]c1ccc(Cl)s1: O, 168.6

Brc1ccncn1

Brc1cc[nH+]cn1: N, 209.6
Brc1ccnc[nH+]1: N, 207.2

C#Cc1ccncn1

C#Cc1ccnc[nH+]1: N, 213.4
C#Cc1cc[nH+]cn1: N, 213.4

C#Cc1nccc(S)n1

C#Cc1nc(S)cc[nH+]1: N, 218.3
C#Cc1nccc(S)[nH+]1: N, 212.7
C#Cc1nccc([SH2+])n1: S, 177.3

C=C(C)c1ncccn1

C=C(C)c1nccc[nH+]1: N, 220.2